Electron affinities of radicals, computed (gas phase, 298.15 K, ±2 kJ/mol):

radical	anion	electron affinity (kJ/mol)
[CH2]S(=O)(=O)C(O)C(=O)CO	[CH2-]S(=O)(=O)C(O)C(=O)CO	290.0
CS(=O)(=O)[C](O)C(=O)CO	CS(=O)(=O)[C-](O)C(=O)CO	281.4
CS(=O)(=O)C([O])C(=O)CO	CS(=O)(=O)C([O-])C(=O)CO	364.9
CS(=O)(=O)C(O)C(=O)[CH]O	CS(=O)(=O)C(O)C(=O)[CH-]O	242.0
C=Cc1noc([N]C(=O)ON(c2n[nH]nc2SC)C(C)(C)C)n1	C=Cc1noc([N-]C(=O)ON(c2n[nH]nc2SC)C(C)(C)C)n1	371.6
C=Cc1noc(NC(=O)ON(C2=N[N]N=C2SC)C(C)(C)C)n1	C=Cc1noc(NC(=O)ON(c2n[n-]nc2SC)C(C)(C)C)n1	346.7
[NH]C(=O)CC1CC1	[NH-]C(=O)CC1CC1	274.2
NC(=O)[CH]C1CC1	NC(=O)[CH-]C1CC1	128.8
[CH2]C(=O)NC1CCC(C(C)C)C(NC(C)=O)C1	[CH2-]C(=O)NC1CCC(C(C)C)C(NC(C)=O)C1	175.3
CC(=O)[N]C1CCC(C(C)C)C(NC(C)=O)C1	CC(=O)[N-]C1CCC(C(C)C)C(NC(C)=O)C1	289.8
CC(=O)[N]C1CC(NC(C)=O)CCC1C(C)C	CC(=O)[N-]C1CC(NC(C)=O)CCC1C(C)C	287.6
[CH2]C(=O)NC1CC(NC(C)=O)CCC1C(C)C	[CH2-]C(=O)NC1CC(NC(C)=O)CCC1C(C)C	191.5
[O]c1nc(C2CC2)c[nH]1	[O-]c1nc(C2CC2)c[nH]1	181.3
OC1=NC(C2CC2)=C[N]1	Oc1nc(C2CC2)c[n-]1	207.9
O=S(=O)([CH]F)NCCO	O=S(=O)([CH-]F)NCCO	218.1
O=S(=O)(CF)[N]CCO	O=S(=O)(CF)[N-]CCO	340.5
[C]#CCNC(=O)c1cccc(F)c1	[C-]#CCNC(=O)c1cccc(F)c1	337.4
C#CC[N]C(=O)c1cccc(F)c1	C#CC[N-]C(=O)c1cccc(F)c1	322.3
COC(=O)c1cc([S])cc(CN)c1	COC(=O)c1cc([S-])cc(CN)c1	257.4
COC(=O)c1cc(S)cc(C[NH])c1	COC(=O)c1cc(S)cc(C[NH-])c1	130.8
COC(=O)[CH]NC(=O)OCC(=O)O	COC(=O)[CH-]NC(=O)OCC(=O)O	202.7
COC(=O)C[N]C(=O)OCC(=O)O	COC(=O)C[N-]C(=O)OCC(=O)O	359.3
COC(=O)CNC(=O)O[CH]C(=O)O	COC(=O)CNC(=O)O[CH-]C(=O)O	179.8
COC(=O)CNC(=O)OCC([O])=O	COC(=O)CNC(=O)OCC(=O)[O-]	370.4
[C]#CCOC=CCF	[C-]#CCOC=CCF	335.1